Bond lengths and angles (calculated, isolated molecules, atoms numbered as in the SMILES, hydrogens last)

C#CCCC=[N+]=[N-]

bond: length (Å)
C1#C2: 1.205
C2-C3: 1.461
C3-C4: 1.536
C4-C5: 1.498
C5=N6: 1.295
N6=N7: 1.142

angle: value (degrees)
C1-C2-C3: 177.7
C2-C3-C4: 111.7
C3-C4-C5: 113.1
C4-C5-N6: 119.9
C5-N6-N7: 178.7

C=CCC(C)=[N+]=[N-]

bond: length (Å)
C1=C2: 1.332
C2-C3: 1.502
C3-C4: 1.504
C4-C5: 1.498
C4=N6: 1.293
N6=N7: 1.146

angle: value (degrees)
C1-C2-C3: 124.0
C2-C3-C4: 111.8
C3-C4-C5: 122.3
C3-C4-N6: 118.6
C5-C4-N6: 119.1
C4-N6-N7: 179.8

C=CCCC=[N+]=[N-]

bond: length (Å)
C1=C2: 1.332
C2-C3: 1.496
C3-C4: 1.536
C4-C5: 1.499
C5=N6: 1.295
N6=N7: 1.142

angle: value (degrees)
C1-C2-C3: 124.6
C2-C3-C4: 112.0
C3-C4-C5: 113.1
C4-C5-N6: 119.9
C5-N6-N7: 178.7

CC(=O)C(C)=[N+]=[N-]

bond: length (Å)
C1-C2: 1.509
C2=O3: 1.219
C2-C4: 1.455
C4-C5: 1.498
C4=N6: 1.307
N6=N7: 1.135

angle: value (degrees)
C1-C2-O3: 122.4
C1-C2-C4: 118.5
O3-C2-C4: 119.1
C2-C4-C5: 122.7
C2-C4-N6: 117.8
C5-C4-N6: 119.6
C4-N6-N7: 179.3

CC(=O)OC(C)=[N+]=[N-]

bond: length (Å)
C1-C2: 1.495
C2=O3: 1.197
C2-O4: 1.374
O4-C5: 1.391
C5-C6: 1.484
C5=N7: 1.291
N7=N8: 1.147

angle: value (degrees)
C1-C2-O3: 127.0
C1-C2-O4: 110.1
O3-C2-O4: 123.0
C2-O4-C5: 115.2
O4-C5-C6: 120.8
O4-C5-N7: 115.4
C6-C5-N7: 123.0
C5-N7-N8: 177.3

CC(=[N+]=[N-])C(=O)O

bond: length (Å)
C1-C2: 1.500
C2=N3: 1.311
N3=N4: 1.130
C2-C5: 1.447
C5=O6: 1.209
C5-O7: 1.354

angle: value (degrees)
C1-C2-N3: 119.6
C1-C2-C5: 126.6
N3-C2-C5: 113.8
C2-N3-N4: 179.8
C2-C5-O6: 126.2
C2-C5-O7: 110.7
O6-C5-O7: 123.0